# Electron affinities of radicals (calculated, gas phase, 298.15 K, ±0.02 eV)

{"radical": "C#CCC([NH])CCc1ccccc1", "anion": "C#CCC([NH-])CCc1ccccc1", "electron_affinity_ev": 1.337}
{"radical": "[C]#CCC(N)CCc1ccccc1", "anion": "[C-]#CCC(N)CCc1ccccc1", "electron_affinity_ev": 3.142}